**Enthalpies of homolysis, computed (isolated molecules, 298.15 K, some bonds left out, from a machine-learned potential, ±0.5 kcal/mol)**

C#CCC(O)(Cl)OC

bond: radicals formed | enthalpy of homolysis (kcal/mol)
C-C: C#C[CH2] + CO[C](O)Cl | 78.4
C-Cl: C#CC[C](O)OC + [Cl] | 86.5
C-H: C#C[CH]C(O)(Cl)OC + [H] | 91.3
C-O: C#CC[C](O)Cl + C[O] | 92.1
C-H: C#CCC(O)(Cl)O[CH2] + [H] | 99.7
C-O: C#CC[C](Cl)OC + [OH] | 101.0
C-C: [C]#C + [CH2]C(O)(Cl)OC | 126.4
C-H: [C]#CCC(O)(Cl)OC + [H] | 133.5

C#CCCC(O)(S)OC

C-S: C#CCC[C](O)OC + [SH] | 71.8
C-C: C#C[CH2] + [CH2]C(O)(S)OC | 80.1
C-O: C#CCC[C](O)S + C[O] | 85.9
C-C: C#CC[CH2] + CO[C](O)S | 87.1
S-H: C#CCCC(O)([S])OC + [H] | 88.7
C-H: C#C[CH]CC(O)(S)OC + [H] | 90.1
C-O: C#CCC[C](S)OC + [OH] | 96.4
C-H: C#CCCC(O)(S)O[CH2] + [H] | 97.8
C-H: C#CC[CH]C(O)(S)OC + [H] | 99.8
C-C: [C]#C + [CH2]CC(O)(S)OC | 125.8
C-H: [C]#CCCC(O)(S)OC + [H] | 133.5